Distorted molecules, calculated forces (hartree/bohr, ±0.00018) and positions (bohr). Atoms in the order of the SMILES, hydrogens last

# O=C(O)C/N=C\C=C/c1ccncc1

Energy above the relaxed shape: 0.0495 hartree

24
forces, positions
O -0.0120 0.0397 -0.0661 0.512 6.795 -7.985
C 0.0131 -0.0771 0.0479 0.915 6.359 -5.875
O 0.0050 0.0552 -0.0355 2.130 7.703 -4.201
C -0.0508 0.0253 0.0584 0.252 3.664 -4.967
N 0.0110 0.0736 -0.0841 0.932 3.357 -2.151
C -0.0042 -0.0602 0.0794 0.366 1.392 -1.101
C -0.0037 0.0165 -0.0257 -0.894 -0.853 -1.990
C -0.0169 -0.0459 0.0402 -1.373 -2.873 -0.646
C -0.0208 0.0088 -0.0221 -0.756 -3.132 2.153
C 0.0101 0.0021 0.0049 1.544 -4.128 2.876
C -0.0088 -0.0080 -0.0103 2.135 -4.310 5.407
N 0.0600 -0.0106 0.0348 0.473 -3.676 7.159
C -0.1233 0.0260 0.0199 -1.519 -2.571 6.461
C 0.1053 -0.0340 -0.0080 -2.485 -2.346 4.025
H 0.0012 -0.0297 0.0440 2.238 6.790 -2.717
H 0.0176 -0.0164 -0.0191 1.024 2.225 -6.080
H 0.0310 0.0007 0.0024 -1.911 3.530 -5.157
H -0.0029 -0.0027 -0.0103 0.892 1.326 0.934
H -0.0020 -0.0003 -0.0179 -1.603 -0.823 -3.864
H 0.0118 0.0193 0.0055 -2.426 -4.518 -1.470
H 0.0068 -0.0027 -0.0110 2.905 -4.717 1.519
H 0.0123 -0.0060 0.0016 3.868 -5.083 6.064
H 0.0283 -0.0039 -0.0168 -2.986 -2.069 7.985
H -0.0681 0.0305 -0.0121 -4.158 -1.657 3.525

# COC(=O)C=C=CCB(O)O

Energy above the relaxed shape: 0.0471 hartree

20
forces, positions
C -0.0659 -0.0047 0.0331 6.133 -1.217 -4.232
O -0.0216 0.0082 -0.0170 5.456 -1.683 -1.535
C 0.0782 -0.0102 0.0225 2.918 -1.294 -1.012
O -0.0360 0.0121 -0.0319 1.463 -0.573 -2.536
C -0.1908 0.0277 -0.0425 2.537 -1.751 1.662
C 0.1036 -0.0169 -0.0253 -0.073 -1.612 2.365
C 0.0127 0.0243 0.0136 -2.491 -1.475 2.664
C 0.0118 0.0247 -0.0312 -3.663 1.047 3.158
B -0.0435 0.0114 0.0771 -4.455 2.359 0.400
O 0.0175 -0.0059 -0.0258 -6.524 3.967 0.433
O 0.0026 0.0119 -0.0474 -3.256 2.130 -1.690
H 0.0055 0.0016 -0.0042 4.994 -2.541 -5.322
H 0.0101 -0.0011 -0.0005 5.564 0.697 -4.732
H 0.0484 -0.0028 -0.0110 8.004 -1.691 -4.165
H 0.0839 -0.0234 0.0718 3.756 -2.140 2.953
H -0.0156 -0.0172 -0.0027 -3.567 -3.144 2.567
H -0.0109 -0.0006 0.0075 -5.218 0.924 4.441
H -0.0110 -0.0172 -0.0044 -2.258 2.440 3.949
H -0.0092 0.0005 0.0208 -7.273 4.130 2.023
H 0.0304 -0.0224 -0.0026 -1.876 1.036 -1.760

# CC[C@H](Cl)C1CC1

Energy above the relaxed shape: 0.1569 hartree

18
forces, positions
C -0.0441 -0.0078 0.0046 0.795 4.862 -0.905
C 0.4244 -0.0249 -0.3272 -0.916 2.356 -0.915
C -0.0346 -0.0359 -0.0098 0.991 0.221 -0.325
Cl -0.0040 0.0136 0.0034 3.582 -0.150 -2.531
C 0.0378 0.0049 0.0804 -0.435 -2.332 -0.501
C -0.0195 -0.0570 -0.0830 -1.855 -2.971 1.920
C -0.0192 0.2125 0.0591 0.455 -4.707 0.992
H 0.0100 -0.0034 -0.0122 2.454 4.673 -2.015
H -0.0012 -0.0027 -0.0074 -0.270 6.533 -1.468
H 0.0073 -0.0018 0.0200 1.354 5.307 0.975
H -0.0136 0.0144 0.0406 -1.215 1.917 -3.068
H -0.3579 0.0335 0.2568 -2.147 2.519 -0.031
H 0.0095 -0.0082 0.0095 1.775 0.602 1.507
H -0.0178 -0.0032 -0.0361 -1.351 -2.718 -2.171
H 0.0089 0.0209 0.0351 -1.751 -1.774 3.443
H 0.0100 0.0039 0.0135 -3.745 -3.703 1.428
H 0.0319 -0.0036 0.0045 1.740 -4.289 2.445
H -0.0279 -0.1552 -0.0517 0.204 -6.364 0.498

# CC(=O)OCC(=O)OC(=O)CCc1ccccc1

Energy above the relaxed shape: 0.2006 hartree

32
forces, positions
C 0.0280 0.1134 0.0723 4.534 2.374 0.362
C 0.0121 0.0770 0.1253 4.363 -0.201 0.972
O -0.0325 -0.1257 -0.0731 3.685 -1.594 -0.493
O 0.0017 -0.0063 -0.0599 4.745 -0.565 3.706
C -0.0053 -0.0283 -0.0454 4.368 -3.095 4.299
C 0.0375 0.2368 0.0550 1.715 -4.081 3.700
O -0.0612 -0.2017 -0.0299 0.876 -5.971 3.539
O -0.0317 -0.0281 -0.0528 0.076 -1.885 4.082
C 0.0345 0.0178 0.0721 -2.600 -2.181 2.576
O 0.0220 -0.0148 -0.0310 -4.325 -1.322 3.763
C -0.0168 -0.0198 0.0055 -2.487 -3.475 0.075
C 0.0132 0.0476 0.0320 -4.336 -2.111 -1.711
C 0.0013 -0.0852 -0.0361 -3.001 0.466 -2.258
C -0.0589 0.1762 0.1176 -3.763 2.338 -0.962
C -0.1036 -0.0685 0.0949 -2.764 5.020 -1.339
C 0.0375 0.2242 0.0019 -1.146 5.210 -3.127
C 0.0764 -0.1960 -0.1107 -0.216 3.443 -4.361
C -0.0057 -0.0459 -0.0366 -1.037 0.974 -3.933
H -0.0135 -0.0262 -0.0007 2.980 3.721 0.734
H -0.0053 -0.0254 -0.0161 5.873 3.517 1.632
H 0.0159 0.0012 -0.0573 5.050 2.768 -1.439
H 0.0048 0.0071 -0.0026 5.633 -4.425 3.339
H 0.0034 -0.0033 0.0470 4.681 -3.321 6.202
H -0.0110 0.0182 -0.0004 -0.559 -3.889 -0.616
H -0.0045 -0.0021 0.0025 -3.174 -5.376 0.489
H -0.0056 -0.0325 -0.0439 -4.451 -3.019 -3.409
H 0.0460 -0.0061 -0.0094 -6.389 -1.805 -0.934
H 0.0277 -0.0076 -0.0407 -5.223 2.286 0.718
H 0.0095 -0.0167 -0.0161 -3.527 6.566 -0.124
H -0.0192 -0.0293 0.0149 -0.315 7.180 -3.674
H -0.0041 0.0206 0.0073 1.202 3.399 -5.867
H 0.0075 0.0293 0.0143 -0.559 -0.716 -5.174

# CS/C=C\C=C/[SiH3]

Energy above the relaxed shape: 0.0910 hartree

17
forces, positions
C 0.0090 -0.0777 0.1000 4.489 5.723 0.214
S 0.0219 -0.0290 0.0103 1.523 4.276 -0.695
C -0.0819 -0.0117 -0.0263 2.149 1.117 0.560
C 0.0740 0.1593 -0.0292 0.276 -0.876 0.407
C -0.0679 -0.1260 0.0056 -1.889 -0.262 -0.963
C -0.0314 0.0900 -0.0160 -3.660 -2.330 -1.325
Si 0.0616 -0.0243 -0.0007 -3.920 -5.496 -0.005
H -0.0208 0.0117 -0.0004 6.255 4.696 -0.336
H -0.0001 -0.0167 -0.0639 4.538 5.981 2.612
H 0.0015 0.0829 -0.0358 4.419 7.538 -0.202
H 0.0290 -0.0041 0.0169 3.825 0.958 1.566
H 0.0072 -0.0767 0.0328 0.856 -2.360 1.380
H 0.0030 0.0284 -0.0098 -2.457 1.504 -1.616
H 0.0441 -0.0203 0.0151 -5.605 -1.561 -2.222
H -0.0013 0.0071 0.0081 -4.519 -7.378 -2.051
H -0.0083 0.0028 0.0044 -5.586 -5.827 2.147
H -0.0398 0.0043 -0.0112 -1.027 -6.167 0.986

# O=C1OC[C@H](O)[C@@H]1c1ccc(Cl)cc1

Energy above the relaxed shape: 0.0578 hartree

23
forces, positions
O -0.0051 0.0228 -0.0247 -0.928 2.018 4.961
C -0.0265 0.0221 0.0376 -0.833 3.019 2.901
O 0.0248 -0.0525 -0.0191 -2.050 5.370 2.276
C -0.0696 0.0050 0.0455 -1.595 5.715 -0.538
C -0.0333 -0.0575 0.0367 -0.784 3.371 -1.692
O 0.0198 0.0534 0.0051 -3.097 1.967 -2.336
C 0.0150 -0.0197 -0.0830 0.564 2.058 0.735
C -0.0464 0.0982 0.0547 0.886 -0.904 0.353
C -0.0344 -0.0589 -0.0109 -1.019 -2.353 1.319
C -0.0042 0.0380 0.0163 -0.915 -5.014 0.928
C -0.0183 -0.0313 0.0081 1.207 -5.968 -0.172
Cl 0.0023 -0.0106 -0.0042 1.471 -9.189 -0.419
C 0.0842 -0.0009 -0.0335 3.061 -4.459 -0.967
C 0.0340 -0.0279 -0.0417 2.983 -1.870 -0.594
H 0.0040 -0.0117 -0.0014 -3.328 6.612 -1.244
H 0.0586 0.0531 -0.0064 -0.242 7.026 -0.562
H 0.0036 -0.0055 -0.0141 0.516 3.692 -3.207
H 0.0104 -0.0384 -0.0076 -2.632 0.310 -2.647
H 0.0062 -0.0059 0.0148 2.376 3.034 0.535
H 0.0096 0.0095 0.0031 -2.812 -1.688 2.061
H -0.0119 -0.0020 0.0041 -2.311 -6.301 1.590
H -0.0309 0.0149 0.0160 4.819 -5.337 -1.894
H 0.0080 0.0057 0.0045 4.401 -0.730 -1.483